Geometry (calculated, gas phase, Å, at the energy minimum)

20
C8H7BrO4
C -0.683 -0.700 -1.299
C -0.533 0.081 1.741
C 1.352 -1.428 0.169
O 2.760 -0.593 1.937
C 0.435 0.890 -2.386
H -1.106 1.741 0.560
O -0.927 -1.030 1.932
O 1.306 0.286 -1.533
C 1.726 -0.560 1.355
H 2.285 -1.838 -0.213
C 0.608 -0.685 -0.878
H 0.735 -2.246 0.533
Br -3.231 1.000 1.606
O 0.789 0.422 1.696
H 0.843 1.679 -2.990
C -1.344 1.332 1.538
H -1.092 2.061 2.302
H -1.458 -1.352 -0.935
C -0.795 0.331 -2.288
H -1.669 0.610 -2.847
SMILES: O=C(CBr)OC(=O)Cc1ccco1

22
C9H8BrNO3
O 1.611 -1.532 2.577
C -0.742 1.242 1.237
O 1.539 -1.496 -1.208
C 0.585 -1.915 -0.617
H -0.795 2.490 -2.342
H -0.868 -3.494 -0.695
C -1.827 1.897 0.672
C 0.392 1.020 0.461
H -2.720 2.075 1.258
Br -2.103 -1.416 -1.259
H 2.371 0.221 0.278
O 0.431 -1.870 0.730
N -1.854 2.340 -0.588
C 0.375 1.479 -0.850
H -0.789 0.905 2.265
H 1.223 1.322 -1.501
C 1.274 -1.084 1.529
C 1.589 0.305 1.030
C -0.580 -2.612 -1.257
H -0.344 -2.844 -2.286
C -0.761 2.129 -1.322
H 1.991 0.838 1.890
SMILES: O=C(CBr)OC(=O)Cc1ccncc1

18
C5H5F2NO5
H 1.572 1.990 0.475
H 0.353 1.399 1.603
H 1.933 -0.561 2.145
F 3.324 0.197 0.949
O -1.314 0.939 -2.878
C 1.165 1.095 0.940
F 2.621 1.206 2.755
O -0.099 0.928 -1.034
C 0.576 0.190 -0.097
N -2.113 -1.089 -0.093
C -1.687 -0.953 -1.518
H -2.593 -1.030 -2.112
O 0.667 -1.003 -0.129
H -1.027 -1.787 -1.726
C 2.238 0.398 1.736
O -2.181 -0.074 0.585
C -1.033 0.366 -1.873
O -2.402 -2.211 0.271
SMILES: O=C(CC(F)F)OC(=O)C[N+](=O)[O-]

25
C9H12O4
O -2.063 2.217 -1.931
C 1.639 -0.432 -1.655
H -1.560 -0.368 3.086
C 2.564 -0.875 -0.559
H -0.673 2.493 0.669
H 2.209 -0.166 -2.547
H -2.740 0.927 2.592
H 3.729 -2.603 0.157
C -1.417 1.766 0.343
H -3.222 -0.305 0.467
C -2.033 0.172 2.281
O 1.919 -1.548 0.526
O 1.335 1.692 -0.573
C -2.322 -0.569 1.004
H 0.944 -1.227 -1.915
H -2.403 2.174 0.558
C 0.875 0.791 -1.218
C -1.341 1.673 -1.158
C -1.220 0.450 1.051
H 3.308 -0.154 -0.246
H -0.212 0.059 1.060
C 2.807 -2.293 -0.316
H -2.045 -1.610 0.948
O -0.400 0.762 -1.675
H 2.324 -3.026 -0.949
SMILES: O=C(CC1CC1)OC(=O)C[C@@H]1CO1

23
C8H10O5
C 0.985 -3.686 0.256
H -1.261 -1.171 0.845
C 0.055 2.323 -1.034
H 1.217 2.613 1.469
O -0.971 0.121 -1.366
O -0.511 1.403 1.214
H 1.092 -1.906 1.524
C -0.636 2.491 0.294
C 0.011 -0.582 -0.721
H 1.065 1.952 -0.877
C -0.593 -1.655 0.133
H 0.096 3.275 -1.559
H -1.205 -2.303 -0.496
O 0.030 -3.727 1.324
H 0.608 -4.017 -0.703
H -0.289 3.177 2.363
C -0.685 1.362 -1.930
H 1.980 -4.019 0.519
C 0.459 -2.457 0.838
O 1.180 -0.372 -0.877
C 0.136 2.641 1.525
H -1.633 2.915 0.261
O -1.129 1.619 -3.004
SMILES: O=C(C[C@@H]1CO1)OC(=O)C[C@@H]1CO1

20
C6H7NO6
H 0.521 0.574 -2.731
H 2.201 -1.393 -1.001
H 2.858 -0.024 -2.040
C 2.022 -0.452 -1.504
O -0.702 -1.118 1.294
H -1.218 1.892 2.035
C 0.658 -0.115 -1.905
O 1.249 0.489 -0.751
O -1.527 0.502 -0.060
O 1.302 0.514 3.255
H -0.753 -1.595 -2.549
H -0.193 -1.781 -0.874
O -2.762 -0.292 -1.735
C -0.397 1.208 1.848
N 0.104 0.717 3.157
C -0.862 0.033 1.027
O -0.730 0.540 4.029
C -0.482 -1.064 -1.639
C -1.713 -0.326 -1.181
H 0.423 1.693 1.326
SMILES: O=C(C[C@@H]1CO1)OC(=O)C[N+](=O)[O-]